Conformers, computed (isolated molecules, atoms numbered as in the SMILES, hydrogens last, machine-learned potential, ±0.004 eV):

C=C(F)[C@H]1CO1:

conformer	shape	ΔE (eV)
1	C1-C2-C4-C5 -71°	0.000
2	C1-C2-C4-C5 30°	0.074

C=C(OC(F)(F)F)[C@H]1CO1:

conformer	shape	ΔE (eV)
1	C1-C2-O3-C4 -5°; C2-O3-C4-F5 -59°; C1-C2-C8-C9 -71°	0.000
2	C1-C2-O3-C4 124°; C2-O3-C4-F5 -50°; C1-C2-C8-C9 -74°	0.022
3	C1-C2-O3-C4 -137°; C2-O3-C4-F5 165°; C1-C2-C8-C9 -75°	0.075
4	C1-C2-O3-C4 -1°; C2-O3-C4-F5 -60°; C1-C2-C8-C9 32°	0.086
5	C1-C2-O3-C4 138°; C2-O3-C4-F5 -168°; C1-C2-C8-C9 39°	0.143